Electron affinities of radicals (calculated, gas phase, 298.15 K, ±0.5 kcal/mol)

| radical | anion | electron affinity (kcal/mol) |
| --- | --- | --- |
| [S]c1cnccc1Cl | [S-]c1cnccc1Cl | 65.6 |
| BrC1=C[N]C=N1 | Brc1c[n-]cn1 | 68.2 |
| BrC1=NC=C[N]1 | Brc1ncc[n-]1 | 68.6 |
| [C]#Cc1c[nH]c(C)n1 | [C-]#Cc1c[nH]c(C)n1 | 63.2 |
| C#CC1=C[N]C(C)=N1 | C#Cc1c[n-]c(C)n1 | 62.7 |
| [C]#Cc1c[nH]c(F)n1 | [C-]#Cc1c[nH]c(F)n1 | 69.8 |
| C#CC1=C[N]C(F)=N1 | C#Cc1c[n-]c(F)n1 | 70.2 |
| [C]#Cc1c[nH]c(O)n1 | [C-]#Cc1c[nH]c(O)n1 | 64.6 |
| C#CC1=C[N]C(O)=N1 | C#Cc1c[n-]c(O)n1 | 60.5 |
| C#Cc1c[nH]c([O])n1 | C#Cc1c[nH]c([O-])n1 | 54.4 |
| [C]#Cc1c[nH]c(S)n1 | [C-]#Cc1c[nH]c(S)n1 | 68.2 |
| C#CC1=C[N]C(S)=N1 | C#Cc1c[n-]c(S)n1 | 65.2 |
| C#Cc1c[nH]c([S])n1 | C#Cc1c[nH]c([S-])n1 | 60.5 |
| [C]#Cc1nc(C)c[nH]1 | [C-]#Cc1nc(C)c[nH]1 | 73.0 |
| [C]#Cc1nc(F)c[nH]1 | [C-]#Cc1nc(F)c[nH]1 | 78.8 |
| C#CC1=NC(F)=C[N]1 | C#Cc1nc(F)c[n-]1 | 67.6 |
| [C]#Cc1nc(O)c[nH]1 | [C-]#Cc1nc(O)c[nH]1 | 72.8 |
| C#Cc1nc([O])c[nH]1 | C#Cc1nc([O-])c[nH]1 | 45.0 |
| C#CC1=NC(O)=C[N]1 | C#Cc1nc(O)c[n-]1 | 58.2 |
| C#Cc1nc([S])c[nH]1 | C#Cc1nc([S-])c[nH]1 | 49.6 |
| C#CC1=NC(S)=C[N]1 | C#Cc1nc(S)c[n-]1 | 65.5 |
| C=CC1=C[N]C(F)=N1 | C=Cc1c[n-]c(F)n1 | 63.5 |